# Reaction thermochemistry (computed, isolated molecules, 298.15 K, ±0.8 kcal/mol)

| reaction | type | heat of reaction (kcal/mol) | ΔG (kcal/mol) |
| --- | --- | --- | --- |
| C=Cc1cccc(C=CCC(=O)OC)c1 + C -> C=C + COC(=O)CC=Cc1cccc(C)c1 | exchange of groups with methane | 6.9 | 5.3 |
| C=Cc1cccc(C=CCC(=O)OC)c1 + Cl -> COC(=O)CC=Cc1cccc(CCCl)c1 | addition of hydrogen chloride to the C=C bond | -13.0 | -2.4 |
| C=Cc1cccc(C=CCC(=O)OC)c1 + C=CC=C -> COC(=O)CC=Cc1cccc(C2CC=CCC2)c1 | Diels-Alder reaction with 1,3-butadiene | -37.4 | -22.3 |
| C=Cc1cccc(C=CCC(=O)OC)c1 + Br -> C=Cc1cccc(CC(Br)CC(=O)OC)c1 | addition of hydrogen bromide to the C=C bond | -15.9 | -4.1 |